Conformers, computed (gas phase, atoms numbered as in the SMILES, hydrogens last, from a machine-learned potential, ±0.1 kcal/mol):

**C#C[C@@H]1CC[C@H](C(C)(C)C)CC1**

| conformer | shape | ΔE (kcal/mol) |
| --- | --- | --- |
| 1 | C5-C6-C7-C8 176°; C2 on C3 axial; C7 on C6 equatorial | 0.00 |
| 2 | C5-C6-C7-C8 -54° | 5.26 |
| 3 | C5-C6-C7-C8 167° | 5.54 |

**C#C[C@@H]1CC[C@@H](C(C)(C)C)CC1**

| conformer | shape | ΔE (kcal/mol) |
| --- | --- | --- |
| 1 | C5-C6-C7-C8 -176°; C2 on C3 equatorial; C7 on C6 equatorial | 0.00 |
| 2 | C5-C6-C7-C8 -67° | 5.61 |
| 3 | C5-C6-C7-C8 -168° | 5.62 |